**Effects of one substituent, calculated (isolated molecules, 298.15 K, machine-learned potential, ±0.6 kcal/mol)**

**Addition of methanol to the carbonyl group with CO**

| substituent | molecule | product | reaction enthalpy (kcal/mol) |
| --- | --- | --- | --- |
| aminomethyl | NCC(C=O)CS | COC(O)C(CN)CS | -14.4 |
| dimethylamino | CN(C)C(C=O)CS | COC(O)C(CS)N(C)C | -14.2 |
| propynyl | CC#CC(C=O)CS | CC#CC(CS)C(O)OC | -13.4 |
| 2-thienyl | O=CC(CS)c1cccs1 | COC(O)C(CS)c1cccs1 | -13.4 |
| H | O=CCCS | COC(O)CCS | -12.2 |
| 4-nitrophenyl | O=CC(CS)c1ccc([N+](=O)[O-])cc1 | COC(O)C(CS)c1ccc([N+](=O)[O-])cc1 | -12.0 |
| isopropyl | CC(C)C(C=O)CS | COC(O)C(CS)C(C)C | -9.3 |

**Deprotonation enthalpy**

| substituent | molecule | product | deprotonation enthalpy (kcal/mol) |
| --- | --- | --- | --- |
| cyano | C=CC(C#N)NC(=O)c1ccccc1 | C=CC(C#N)[N-]C(=O)c1ccccc1 | 336.7 |
| nitro | C=CC(NC(=O)c1ccccc1)[N+](=O)[O-] | C=CC([N-]C(=O)c1ccccc1)[N+](=O)[O-] | 337.0 |
| acetyl | C=CC(NC(=O)c1ccccc1)C(C)=O | C=CC([N-]C(=O)c1ccccc1)C(C)=O | 341.6 |
| formyl | C=CC(C=O)NC(=O)c1ccccc1 | C=CC(C=O)[N-]C(=O)c1ccccc1 | 342.7 |
| methylthio | C=CC(NC(=O)c1ccccc1)SC | C=CC([N-]C(=O)c1ccccc1)SC | 344.4 |
| cyclopropyl | C=CC(NC(=O)c1ccccc1)C1CC1 | C=CC([N-]C(=O)c1ccccc1)C1CC1 | 348.6 |
| isopropyl | C=CC(NC(=O)c1ccccc1)C(C)C | C=CC([N-]C(=O)c1ccccc1)C(C)C | 349.3 |
| ethyl | C=CC(CC)NC(=O)c1ccccc1 | C=CC(CC)[N-]C(=O)c1ccccc1 | 349.5 |

**Oxidation of the sulfur atom with hydrogen peroxide with OO**

| substituent | molecule | product | reaction enthalpy (kcal/mol) |
| --- | --- | --- | --- |
| mercapto | SCSCc1ccccc1 | O=S(CS)Cc1ccccc1 + O | -53.3 |
| acetamido | CC(=O)NCSCc1ccccc1 | CC(=O)NCS(=O)Cc1ccccc1 + O | -53.1 |
| isopropyl | CC(C)CSCc1ccccc1 | CC(C)CS(=O)Cc1ccccc1 + O | -52.1 |
| cyano | N#CCSCc1ccccc1 | N#CCS(=O)Cc1ccccc1 + O | -51.4 |
| chloro | ClCSCc1ccccc1 | O=S(CCl)Cc1ccccc1 + O | -50.4 |
| formyl | O=CCSCc1ccccc1 | O=CCS(=O)Cc1ccccc1 + O | -49.8 |
| methylsulfonyl | CS(=O)(=O)CSCc1ccccc1 | CS(=O)(=O)CS(=O)Cc1ccccc1 + O | -48.0 |
| acetoxy | CC(=O)OCSCc1ccccc1 | CC(=O)OCS(=O)Cc1ccccc1 + O | -47.9 |